## Computed electron affinities of radicals (isolated molecules, 298.15 K, from a machine-learned potential, ±2 kJ/mol)

radical	anion	electron affinity (kJ/mol)
COC(=O)C1=CC=C(SC)[N]1	COC(=O)c1ccc(SC)[n-]1	259.3